Bond strengths, calculated (isolated molecules, 298.15 K, ±0.6 kcal/mol):

CC(=O)Oc1cc2ccc(N(C)C)cc2o1:

bond	radicals formed	bond dissociation enthalpy (kcal/mol)
C-H	CC(=O)Oc1[c]c2ccc(N(C)C)cc2o1 + hydrogen atom, [H]	120.9
C-H	CC(=O)Oc1cc2ccc(N(C)C)[c]c2o1 + hydrogen atom, [H]	114.0
C-H	CC(=O)Oc1cc2[c]cc(N(C)C)cc2o1 + hydrogen atom, [H]	113.2
C-H	CC(=O)Oc1cc2c[c]c(N(C)C)cc2o1 + hydrogen atom, [H]	111.5
C-O	CC([O])=O + CN(C)c1ccc2c[c]oc2c1	106.6
C-H	[CH2]C(=O)Oc1cc2ccc(N(C)C)cc2o1 + hydrogen atom, [H]	97.9
C-C	methyl radical, [CH3] + CN(C)c1ccc2cc(O[C]=O)oc2c1	94.9
C-N	CC(=O)Oc1cc2cc[c]cc2o1 + C[N]C	93.9
C-H	[CH2]N(C)c1ccc2cc(OC(C)=O)oc2c1 + hydrogen atom, [H]	89.9
C-N	C[N]c1ccc2cc(OC(C)=O)oc2c1 + methyl radical, [CH3]	67.0
C-O	acetyl radical, C[C]=O + CN(C)c1ccc2cc([O])oc2c1	50.7

CC(=O)Oc1cc2ccc(N)cc2o1:

bond	radicals formed	bond dissociation enthalpy (kcal/mol)
C-H	CC(=O)Oc1[c]c2ccc(N)cc2o1 + hydrogen atom, [H]	121.0
C-H	CC(=O)Oc1cc2ccc(N)[c]c2o1 + hydrogen atom, [H]	115.8
C-H	CC(=O)Oc1cc2c[c]c(N)cc2o1 + hydrogen atom, [H]	113.7
C-H	CC(=O)Oc1cc2[c]cc(N)cc2o1 + hydrogen atom, [H]	113.5
C-O	CC([O])=O + Nc1ccc2c[c]oc2c1	106.6
C-N	CC(=O)Oc1cc2cc[c]cc2o1 + amino radical, [NH2]	103.5
C-H	[CH2]C(=O)Oc1cc2ccc(N)cc2o1 + hydrogen atom, [H]	97.9
C-C	methyl radical, [CH3] + Nc1ccc2cc(O[C]=O)oc2c1	95.0
N-H	CC(=O)Oc1cc2ccc([NH])cc2o1 + hydrogen atom, [H]	88.1
C-O	acetyl radical, C[C]=O + Nc1ccc2cc([O])oc2c1	51.5

CC(=O)Oc1cc2ccc(O)cc2o1:

bond	radicals formed	bond dissociation enthalpy (kcal/mol)
C-H	CC(=O)Oc1[c]c2ccc(O)cc2o1 + hydrogen atom, [H]	121.1
C-H	CC(=O)Oc1cc2ccc(O)[c]c2o1 + hydrogen atom, [H]	116.1
C-H	CC(=O)Oc1cc2c[c]c(O)cc2o1 + hydrogen atom, [H]	113.7
C-H	CC(=O)Oc1cc2[c]cc(O)cc2o1 + hydrogen atom, [H]	113.7
C-O	CC(=O)Oc1cc2cc[c]cc2o1 + hydroxyl radical, [OH]	110.9
C-O	CC([O])=O + Oc1ccc2c[c]oc2c1	106.8
C-H	[CH2]C(=O)Oc1cc2ccc(O)cc2o1 + hydrogen atom, [H]	98.0
C-C	methyl radical, [CH3] + O=[C]Oc1cc2ccc(O)cc2o1	95.7
O-H	CC(=O)Oc1cc2ccc([O])cc2o1 + hydrogen atom, [H]	82.8
C-O	acetyl radical, C[C]=O + [O]c1cc2ccc(O)cc2o1	53.3